Calculated positions (Å) and forces (eV/Å, ±0.009), distorted molecules. Atoms in the order of the SMILES, hydrogens last

C=CC/C(C)=C\c1ccc(C#N)cc1

Energy above the relaxed shape: 0.699 eV

C1: at (-1.326, -0.608, -2.796); force (0.018, 0.005, 0.019)
C2: at (-0.288, -1.374, -2.462); force (-0.021, 0.016, -0.015)
C3: at (0.892, -0.935, -1.635); force (0.022, 0.034, -0.047)
C4: at (0.996, 0.550, -1.430); force (0.000, 0.004, 0.022)
C5: at (1.570, 1.312, -2.588); force (0.019, 0.014, -0.014)
C6: at (0.655, 1.190, -0.299); force (0.130, 0.140, 0.089)
C7: at (0.098, 0.614, 0.933); force (-1.323, -1.507, -1.363)
C8: at (-0.882, -0.476, 0.824); force (3.750, 4.151, 9.984)
C9: at (-1.329, -0.937, 2.130); force (-0.046, -0.102, -2.522)
C10: at (-0.898, -0.406, 3.345); force (0.106, 0.118, -0.395)
C11: at (-1.405, -0.933, 4.579); force (-0.017, -0.034, -0.104)
N12: at (-1.813, -1.363, 5.574); force (0.000, 0.006, 0.030)
C13: at (0.016, 0.651, 3.360); force (0.012, 0.005, 0.010)
C14: at (0.497, 1.152, 2.163); force (-0.288, -0.308, -0.082)
H15: at (-2.139, -1.003, -3.385); force (-0.014, -0.005, -0.007)
H16: at (-1.387, 0.428, -2.487); force (0.011, -0.017, -0.003)
H17: at (-0.269, -2.407, -2.790); force (-0.001, -0.008, 0.002)
H18: at (1.802, -1.274, -2.140); force (-0.009, 0.001, -0.001)
H19: at (0.866, -1.458, -0.678); force (0.015, -0.024, 0.028)
H20: at (1.592, 2.382, -2.392); force (-0.001, -0.021, -0.007)
H21: at (0.986, 1.134, -3.492); force (0.003, -0.002, 0.004)
H22: at (2.589, 0.975, -2.794); force (-0.017, 0.009, -0.002)
H23: at (0.851, 2.256, -0.253); force (0.030, 0.038, -0.034)
H24: at (-1.207, -0.821, 0.001); force (-2.296, -2.425, -5.772)
H25: at (-2.053, -1.739, 2.125); force (-0.054, -0.052, 0.233)
H26: at (0.339, 1.068, 4.302); force (0.001, 0.002, 0.012)
H27: at (1.204, 1.972, 2.174); force (-0.025, -0.040, -0.062)

C=C[C@H](S/C=C\P(C)C)S(C)(=O)=O

Energy above the relaxed shape: 5.603 eV

C1: at (2.435, -1.416, 2.501); force (-3.462, 1.407, 0.186)
C2: at (2.895, -0.748, 1.398); force (4.252, -2.293, 2.485)
C3: at (2.286, 0.309, 0.608); force (-2.060, 2.941, 3.767)
S4: at (0.474, 0.463, 0.942); force (1.688, 2.259, 1.271)
C5: at (-0.226, -0.996, 0.425); force (1.976, 3.482, 0.767)
C6: at (-1.332, -0.750, -0.135); force (-7.090, -4.387, -4.040)
P7: at (-2.430, 0.629, -0.653); force (2.541, 1.376, 0.456)
C8: at (-3.111, 1.086, 0.966); force (-0.178, 2.307, 0.098)
C9: at (-3.812, -0.130, -1.404); force (-2.451, -0.866, -1.048)
S10: at (2.600, 0.025, -0.979); force (-1.202, 10.592, -2.543)
C11: at (1.692, 1.345, -2.061); force (-3.292, -10.234, 3.318)
O12: at (3.897, 0.358, -1.187); force (7.112, 1.510, -0.459)
O13: at (2.196, -1.155, -1.363); force (-4.495, -11.666, -3.087)
H14: at (1.231, -1.195, 2.851); force (3.605, -0.635, -1.048)
H15: at (2.962, -2.098, 3.204); force (-0.085, 0.643, -1.195)
H16: at (4.065, -0.912, 1.133); force (-2.849, 0.262, 0.533)
H17: at (2.748, 1.378, 0.828); force (-0.972, -2.123, -0.175)
H18: at (0.295, -1.833, 0.535); force (1.664, -3.654, 0.350)
H19: at (-1.828, -1.823, -0.523); force (0.838, 2.560, 0.952)
H20: at (-2.239, 1.466, 1.574); force (-1.099, -0.370, -0.439)
H21: at (-3.859, 1.964, 0.800); force (1.277, -1.505, 0.421)
H22: at (-3.609, 0.267, 1.453); force (-0.185, -0.289, 0.334)
H23: at (-4.285, -0.888, -0.785); force (-0.045, -0.230, 0.155)
H24: at (-3.655, -0.573, -2.387); force (0.554, -0.089, 0.074)
H25: at (-4.624, 0.604, -1.636); force (0.816, -0.125, 0.514)
H26: at (0.706, 1.101, -1.783); force (-1.614, -0.172, -0.860)
H27: at (2.051, 1.165, -2.935); force (1.835, -1.060, -5.489)
H28: at (1.891, 2.113, -1.651); force (2.918, 10.357, 4.703)

C#CCC1=C[C@H](c2cccs2)C1

Energy above the relaxed shape: 3.327 eV

C1: at (3.131, -3.576, 0.275); force (-0.794, 1.639, 2.150)
C2: at (2.651, -2.609, 0.947); force (3.317, -5.167, -3.405)
C3: at (2.157, -1.420, 1.548); force (-1.450, 0.914, -3.310)
C4: at (1.253, -0.742, 0.453); force (3.053, 3.422, 1.452)
C5: at (1.368, 0.593, 0.046); force (-5.775, -7.658, -2.011)
C6: at (0.075, 0.309, -0.925); force (-1.090, 2.554, 4.648)
C7: at (-1.231, 1.175, -0.562); force (5.220, -2.200, 1.377)
C8: at (-2.049, 1.716, -1.418); force (-0.949, -0.759, -3.557)
C9: at (-3.126, 2.353, -0.837); force (-3.025, 2.073, -5.134)
C10: at (-3.057, 2.517, 0.411); force (1.972, 0.473, 8.514)
S11: at (-1.438, 1.693, 1.060); force (-2.699, 0.764, -0.889)
C12: at (0.083, -1.140, -0.346); force (-2.334, 2.452, 3.322)
H13: at (3.626, -4.547, -0.083); force (-1.222, 2.226, 0.692)
H14: at (2.906, -0.714, 1.827); force (0.482, 0.284, 0.393)
H15: at (1.543, -1.737, 2.309); force (-1.320, -0.195, 2.257)
H16: at (1.866, 1.418, 0.163); force (3.029, 4.218, 1.002)
H17: at (0.218, 0.583, -1.902); force (0.639, -0.421, -2.704)
H18: at (-2.027, 1.585, -2.499); force (0.291, -0.201, 0.284)
H19: at (-3.924, 2.838, -1.466); force (0.780, -0.672, 0.779)
H20: at (-3.578, 3.052, 1.244); force (0.185, -0.616, -1.460)
H21: at (0.280, -1.739, -1.144); force (-0.120, -2.804, -1.543)
H22: at (-0.824, -1.283, 0.481); force (1.808, -0.323, -2.857)

C[C@H](N)CCCO

Energy above the relaxed shape: 0.233 eV

C1: at (1.833, 0.409, 0.323); force (0.294, 0.777, 1.962)
C2: at (0.571, 1.073, -0.156); force (-0.261, 1.030, -0.077)
N3: at (-0.342, 1.423, 0.981); force (0.692, -0.382, -0.244)
C4: at (-0.180, 0.256, -1.183); force (-1.475, 0.115, 0.179)
C5: at (-0.389, -1.224, -0.928); force (-0.608, 0.771, 2.464)
C6: at (-1.049, -1.538, 0.468); force (0.279, -1.249, -0.935)
O7: at (-2.192, -0.777, 0.752); force (-0.109, -0.229, -0.099)
H8: at (2.442, 0.111, -0.507); force (0.381, -0.121, -0.399)
H9: at (2.423, 1.134, 0.985); force (-0.657, -1.032, -0.920)
H10: at (1.592, -0.474, 0.933); force (0.194, 0.240, -0.207)
H11: at (0.870, 2.014, -0.667); force (-0.095, -0.400, 0.191)
H12: at (0.225, 1.780, 1.748); force (-0.333, 0.061, -0.180)
H13: at (-0.979, 2.153, 0.678); force (0.222, 0.028, 0.123)
H14: at (0.288, 0.360, -2.134); force (0.512, 0.192, -0.799)
H15: at (-1.178, 0.721, -1.286); force (0.330, -0.127, -0.073)
H16: at (0.543, -1.720, -0.942); force (1.134, -0.726, -0.063)
H17: at (-1.000, -1.655, -1.669); force (-0.756, -0.344, -1.070)
H18: at (-1.359, -2.613, 0.454); force (0.104, 0.847, -0.030)
H19: at (-0.296, -1.479, 1.258); force (-0.070, 0.305, 0.059)
H20: at (-1.862, 0.087, 1.012); force (0.223, 0.243, 0.118)

COC(C[N+](=O)[O-])(OC)C(C)C

Energy above the relaxed shape: 1.425 eV

C1: at (-0.251, -1.098, 2.328); force (-1.899, 1.428, 3.340)
O2: at (-0.045, 0.066, 1.652); force (-0.920, 3.625, 0.574)
C3: at (0.158, 0.094, 0.301); force (2.896, -1.418, 0.302)
C4: at (0.296, 1.598, 0.027); force (-2.879, 0.578, -1.715)
N5: at (0.593, 1.954, -1.384); force (-0.716, -0.827, -3.460)
O6: at (-0.297, 2.383, -2.180); force (0.858, -0.314, 2.379)
O7: at (1.693, 1.640, -1.823); force (0.261, 0.251, 0.775)
O8: at (1.422, -0.656, 0.131); force (-2.814, -0.063, -1.769)
C9: at (2.546, -0.161, 0.705); force (0.049, 2.383, 1.140)
C10: at (-0.824, -0.703, -0.468); force (-2.888, 2.423, -1.891)
C11: at (-2.290, -0.010, -0.355); force (1.469, -0.787, 1.963)
C12: at (-0.521, -0.930, -1.942); force (0.314, 0.647, -0.329)
H13: at (-0.141, -0.831, 3.470); force (-0.174, -0.649, -2.243)
H14: at (-1.258, -1.467, 2.165); force (-0.102, -0.397, 0.056)
H15: at (0.480, -1.722, 2.026); force (2.149, -2.840, -0.554)
H16: at (-0.665, 2.157, 0.177); force (0.945, -0.794, 0.508)
H17: at (1.093, 2.010, 0.532); force (1.471, 0.732, 1.555)
H18: at (2.860, 0.769, 0.236); force (0.438, -0.056, -0.459)
H19: at (3.250, -0.921, 0.584); force (1.449, -0.890, 0.124)
H20: at (2.401, 0.143, 1.751); force (0.064, -0.592, 0.160)
H21: at (-0.927, -1.619, 0.011); force (0.067, -1.673, 0.832)
H22: at (-2.436, 0.171, 0.769); force (-0.222, -0.288, -1.560)
H23: at (-3.012, -0.765, -0.721); force (0.190, 0.838, 0.105)
H24: at (-2.333, 0.977, -0.838); force (-0.099, -0.627, -0.218)
H25: at (0.498, -1.296, -2.070); force (-0.133, 0.049, -0.154)
H26: at (-0.677, -0.012, -2.543); force (0.338, -0.376, 0.423)
H27: at (-1.220, -1.637, -2.370); force (-0.112, -0.363, 0.115)

C=CC/C=C/C=C/C=C\C(F)(F)F

Energy above the relaxed shape: 0.429 eV

C1: at (-4.995, -1.443, 1.190); force (-1.561, 0.024, -0.992)
C2: at (-3.716, -1.257, 1.358); force (2.263, -0.491, -0.473)
C3: at (-2.665, -1.830, 0.420); force (0.455, 1.242, 0.232)
C4: at (-1.794, -0.720, -0.181); force (-1.459, -1.028, 0.115)
C5: at (-0.484, -0.614, -0.028); force (1.253, 1.031, 0.156)
C6: at (0.304, 0.500, -0.601); force (-0.189, -1.051, 0.238)
C7: at (1.653, 0.614, -0.433); force (-1.943, 0.122, -0.241)
C8: at (2.340, 1.694, -1.050); force (3.168, 0.691, 0.425)
C9: at (3.685, 2.024, -0.988); force (-4.067, -2.180, 0.561)
C10: at (4.704, 1.295, -0.286); force (1.689, 0.087, 1.059)
F11: at (5.657, 0.879, -1.110); force (0.735, -0.036, -0.799)
F12: at (4.353, 0.230, 0.391); force (-0.908, -0.856, 0.596)
F13: at (5.320, 2.108, 0.613); force (-0.022, 0.118, -0.097)
H14: at (-5.676, -0.962, 1.859); force (-0.520, -0.025, 0.256)
H15: at (-5.401, -1.940, 0.290); force (0.271, 0.152, 0.748)
H16: at (-3.313, -0.695, 2.185); force (-0.126, 0.126, 0.263)
H17: at (-3.162, -2.376, -0.358); force (-0.273, -0.251, -0.536)
H18: at (-2.014, -2.526, 0.932); force (0.140, -0.183, 0.297)
H19: at (-2.334, -0.013, -0.788); force (-0.052, 0.314, -0.177)
H20: at (0.036, -1.311, 0.615); force (0.124, -0.138, -0.057)
H21: at (-0.284, 1.184, -1.215); force (0.390, 0.072, 0.065)
H22: at (2.119, -0.098, 0.203); force (0.553, -0.348, 0.232)
H23: at (1.769, 2.388, -1.606); force (-0.736, 0.435, -0.558)
H24: at (4.043, 2.832, -1.491); force (0.815, 2.172, -1.315)

CC(=O)NCC(=N)c1ccc([N+](=O)[O-])cc1

Energy above the relaxed shape: 10.232 eV

C1: at (-0.301, -2.595, 2.662); force (9.311, 11.767, -2.487)
C2: at (-0.029, -2.301, 1.152); force (-8.997, -6.823, 8.915)
O3: at (-0.790, -2.835, 0.428); force (-3.268, -0.898, -4.192)
N4: at (1.060, -1.909, 0.938); force (9.387, 2.945, -8.924)
C5: at (1.513, -1.888, -0.446); force (3.004, 1.887, -3.406)
C6: at (1.705, -0.174, -1.074); force (-0.687, -4.524, 4.012)
N7: at (2.890, 0.106, -1.330); force (-6.871, 11.390, -2.135)
C8: at (0.507, 0.713, -0.820); force (-0.262, -9.986, -1.242)
C9: at (-0.812, -0.044, -0.698); force (3.629, 11.614, -1.309)
C10: at (-1.766, 1.046, -0.735); force (-3.434, -6.849, 0.849)
C11: at (-1.649, 2.342, -0.838); force (9.287, 2.856, 0.149)
N12: at (-2.668, 3.249, -0.646); force (0.798, 3.901, -3.798)
O13: at (-2.396, 4.491, -0.900); force (-0.539, -2.347, 1.686)
O14: at (-3.749, 2.769, -0.749); force (-3.225, -0.244, 1.159)
C15: at (-0.134, 2.879, -1.005); force (-5.490, -5.067, 0.087)
C16: at (0.851, 1.921, -1.157); force (-1.667, 6.760, 1.279)
H17: at (-0.966, -1.813, 2.927); force (-0.428, 1.672, 0.528)
H18: at (-0.820, -3.248, 2.981); force (-5.687, -10.015, 3.155)
H19: at (0.749, -2.313, 3.259); force (-2.929, -1.240, -1.019)
H20: at (1.747, -1.497, 1.397); force (2.665, 1.896, 3.953)
H21: at (0.858, -2.193, -1.249); force (-0.697, -0.898, 0.820)
H22: at (2.605, -2.512, -0.714); force (-2.983, 1.950, 1.328)
H23: at (3.398, -0.563, -1.242); force (7.819, -10.066, 1.076)
H24: at (-0.972, -1.005, -0.552); force (-0.747, -4.160, 0.471)
H25: at (-2.801, 0.664, -0.641); force (0.425, 0.478, 0.048)
H26: at (-0.131, 3.862, -1.035); force (0.809, 4.512, -0.279)
H27: at (1.840, 2.314, -1.073); force (0.777, -0.511, -0.723)